Relaxed molecules, computed positions (Å). Atoms in no particular order

atom x y z
C1 0.067 0.933 -1.868
F2 -0.167 -1.719 3.145
F3 -1.530 -0.063 2.935
F4 0.995 -1.687 -2.315
F5 -1.621 -1.693 1.549
F6 0.558 -2.371 -0.329
H7 -1.387 0.700 0.628
O8 0.864 2.392 1.185
C9 -0.781 -0.949 2.278
O10 0.154 -0.350 1.513
C11 -0.353 0.406 0.437
F12 2.008 -0.800 -0.632
C13 0.840 -1.293 -1.055
N14 0.517 1.960 -1.057
H15 -1.187 -0.722 -1.271
H16 0.882 2.822 -1.432
C17 0.443 1.706 0.301
C18 -0.263 -0.250 -0.949
O19 -0.034 0.973 -3.061

Bonds of each atom but hydrogen, with their lengths:
C1: N14 1.384, C18 1.534, O19 1.198
F2: C9 1.312
F3: C9 1.333
F4: C13 1.329
F5: C9 1.338
F6: C13 1.330
O8: C17 1.196
C9: F2 1.312, F3 1.333, F5 1.338, O10 1.348
O10: C9 1.348, C11 1.409
C11: H7 1.092, O10 1.409, C17 1.530, C18 1.536
F12: C13 1.336
C13: F4 1.329, F6 1.330, F12 1.336, C18 1.522
N14: C1 1.384, H16 1.008, C17 1.384
C17: O8 1.196, C11 1.530, N14 1.384
C18: C1 1.534, C11 1.536, C13 1.522, H15 1.086
O19: C1 1.198

Double bonds: C1=O19, O8=C17

SMILES: O=C1NC(=O)[C@@H](C(F)(F)F)[C@H]1OC(F)(F)F

Atoms in the order of the SMILES: O8, C17, N14, C1, O19, C18, C13, F6, F12, F4, C11, O10, C9, F2, F3, F5


atom x y z
H1 2.098 2.096 0.503
H2 -4.081 -0.026 -0.564
C3 2.353 1.633 1.451
H4 -1.716 1.052 0.487
C5 -3.041 -0.149 -0.270
H6 -0.026 0.323 -2.471
H7 -2.718 -1.834 -1.558
C8 -2.276 -0.848 -1.402
O9 2.374 0.464 -1.605
H10 -2.375 -0.269 -2.319
H11 -0.649 -1.559 -0.128
C12 1.511 -0.196 -1.055
O13 0.003 0.529 1.543
H14 1.316 -1.788 0.458
H15 3.405 1.371 1.490
C16 1.842 -0.852 0.276
O17 1.837 -0.504 2.849
H18 2.915 -1.014 0.341
H19 2.085 2.279 2.284
C20 0.152 -0.286 -1.593
O21 -2.541 1.142 -0.002
S22 1.392 0.173 1.670
H23 -3.017 -0.773 0.628
C24 -0.845 -0.966 -1.014

Bonds of each atom but hydrogen, with their lengths:
C3: H1 1.085, H15 1.085, H19 1.088, S22 1.762
C5: H2 1.088, C8 1.535, O21 1.410, H23 1.094
C8: C5 1.535, H7 1.092, H10 1.089, C24 1.487
O9: C12 1.218
C12: O9 1.218, C16 1.520, C20 1.464
O13: S22 1.440
C16: C12 1.520, H14 1.089, H18 1.087, S22 1.788
O17: S22 1.431
C20: H6 1.083, C12 1.464, C24 1.339
O21: H4 0.963, C5 1.410
S22: C3 1.762, O13 1.440, C16 1.788, O17 1.431
C24: C8 1.487, H11 1.084, C20 1.339

Double bonds: O9=C12, O13=S22, O17=S22, C20=C24

SMILES: CS(=O)(=O)CC(=O)/C=C/CCO

Atoms in the order of the SMILES: C3, S22, O13, O17, C16, C12, O9, C20, C24, C8, C5, O21